Computed molecules in contact (isolated molecules, best geometry found, against the relaxed molecules far apart, ±0.004 eV)

{"pair": "CS[C@@H]1C=N1 with O=c1cccc[nH]1", "interaction_energy_ev": -0.288, "closest_contact": "H···O 2.41 Å"}